Computed bond strengths (gas phase, 298.15 K, machine-learned potential, ±1.9 kJ/mol):

**C=C=CCN(C)C**

bond: radicals formed | bond dissociation enthalpy (kJ/mol)
C-N: [CH2]C=C=C + C[N]C | 280
C-C: [CH]=C=C + [CH2]N(C)C | 300
C-N: C=C=CC[N]C + [CH3] | 332
C-H: C=C=C[CH]N(C)C + [H] | 344
C-H: C=C=[C]CN(C)C + [H] | 372
C-H: [CH]=C=CCN(C)C + [H] | 377
C-H: [CH2]N(C)CC=C=C + [H] | 386

**C=C=CCNC(C)=O**

C-C: [CH]=C=C + [CH2]NC(C)=O | 305
C-H: C=C=C[CH]NC(C)=O + [H] | 341
C-N: [CH2]C=C=C + CC([NH])=O | 346
C-C: C=C=CCN[C]=O + [CH3] | 370
C-H: C=C=[C]CNC(C)=O + [H] | 377
C-H: [CH]=C=CCNC(C)=O + [H] | 378
C-N: C=C=CC[NH] + C[C]=O | 405
C-H: [CH2]C(=O)NCC=C=C + [H] | 412
N-H: C=C=CC[N]C(C)=O + [H] | 453

**C=C=CCOC(C)=O**

C-O: [CH2]C=C=C + CC([O])=O | 316
C-C: [CH]=C=C + [CH2]OC(C)=O | 329
C-H: C=C=C[CH]OC(C)=O + [H] | 360
C-H: [CH]=C=CCOC(C)=O + [H] | 379
C-H: C=C=[C]COC(C)=O + [H] | 381
C-C: C=C=CCO[C]=O + [CH3] | 395
C-H: [CH2]C(=O)OCC=C=C + [H] | 412
C-O: C=C=CC[O] + C[C]=O | 419

**C=C=CCOC(F)(F)F**

C-C: [CH]=C=C + [CH2]OC(F)(F)F | 333
C-O: [CH2]C=C=C + [O]C(F)(F)F | 356
C-H: C=C=C[CH]OC(F)(F)F + [H] | 364
C-H: [CH]=C=CCOC(F)(F)F + [H] | 380
C-H: C=C=[C]COC(F)(F)F + [H] | 383
C-O: C=C=CC[O] + F[C](F)F | 438
C-F: C=C=CCO[C](F)F + [F] | 536

**C=C=CCP(C)C**

C-P: [CH2]C=C=C + C[P]C | 255
C-P: C=C=CC[P]C + [CH3] | 312
C-C: [CH]=C=C + [CH2]P(C)C | 314
C-H: C=C=C[CH]P(C)C + [H] | 361
C-H: C=C=[C]CP(C)C + [H] | 362
C-H: [CH]=C=CCP(C)C + [H] | 373
C-H: [CH2]P(C)CC=C=C + [H] | 406

**C=C=CCS(C)(=O)=O**

C-S: [CH2]C=C=C + C[S](=O)=O | 250
C-S: C=C=CC[S](=O)=O + [CH3] | 303
C-C: [CH]=C=C + [CH2]S(C)(=O)=O | 348
C-H: C=C=C[CH]S(C)(=O)=O + [H] | 373
C-H: [CH]=C=CCS(C)(=O)=O + [H] | 376
C-H: C=C=[C]CS(C)(=O)=O + [H] | 379
C-H: [CH2]S(=O)(=O)CC=C=C + [H] | 438

**C=C=CCS(C)=O**

C-S: [CH2]C=C=C + C[S]=O | 175
C-S: C=C=CC[S]=O + [CH3] | 231
C-C: [CH]=C=C + [CH2]S(C)=O | 335
C-H: C=C=C[CH]S(C)=O + [H] | 366
C-H: C=C=[C]CS(C)=O + [H] | 371
C-H: [CH]=C=CCS(C)=O + [H] | 374
C-H: [CH2]S(=O)CC=C=C + [H] | 426

**C=C=CCSC**

C-S: [CH2]C=C=C + C[S] | 255
C-C: [CH]=C=C + [CH2]SC | 304
C-S: C=C=CC[S] + [CH3] | 314
C-H: C=C=C[CH]SC + [H] | 353
C-H: C=C=[C]CSC + [H] | 375
C-H: [CH]=C=CCSC + [H] | 375
C-H: [CH2]SCC=C=C + [H] | 394